Conformers, calculated (isolated molecules, atoms numbered as in the SMILES, hydrogens last, from a machine-learned potential, ±0.1 kcal/mol)

**N#C[C@@]12CCCS[C@H]1CCOC2**

{"conformer": "1", "shape": "C2 on C3 axial; C12 on C3 equatorial; C9 on C8 equatorial; C2 on C3 axial; C4 on C3 equatorial; S7 on C8 equatorial", "relative_energy_kcal_per_mol": 0.00}
{"conformer": "2", "shape": "differs in other angles", "relative_energy_kcal_per_mol": 4.90}

**C[C@@H](Cl)CC1CC1**

{"conformer": "1", "shape": "C1-C2-C4-C5 175°; C2-C4-C5-C6 -82°", "relative_energy_kcal_per_mol": 0.00}
{"conformer": "2", "shape": "C1-C2-C4-C5 65°; C2-C4-C5-C6 149°", "relative_energy_kcal_per_mol": 0.33}
{"conformer": "3", "shape": "C1-C2-C4-C5 -56°; C2-C4-C5-C6 161°", "relative_energy_kcal_per_mol": 0.73}
{"conformer": "4", "shape": "C1-C2-C4-C5 173°; C2-C4-C5-C6 163°", "relative_energy_kcal_per_mol": 0.80}
{"conformer": "5", "shape": "C1-C2-C4-C5 -57°; C2-C4-C5-C6 -160°", "relative_energy_kcal_per_mol": 1.38}

18
C[C@@H](Cl)CC1CC1 conformer 1, 0.00 kcal/mol
C -2.03 0.05 1.72
C -0.73 0.52 1.09
Cl 0.38 1.07 2.40
C -0.05 -0.55 0.26
C 1.17 -0.07 -0.46
C 1.01 0.66 -1.77
C 1.57 -0.73 -1.75
H -1.85 -0.82 2.35
H -2.73 -0.22 0.93
H -2.47 0.83 2.33
H -0.90 1.41 0.48
H 0.19 -1.40 0.91
H -0.78 -0.90 -0.47
H 1.98 0.27 0.17
H -0.00 0.78 -2.14
H 1.67 1.48 -1.98
H 0.95 -1.53 -2.11
H 2.63 -0.85 -1.95

18
C[C@@H](Cl)CC1CC1 conformer 2, 0.33 kcal/mol
C 1.24 1.15 -1.56
C 0.52 -0.17 -1.43
Cl 1.29 -1.37 -2.54
C 0.54 -0.74 -0.02
C -0.23 0.12 0.95
C -0.92 -0.53 2.11
C -1.73 0.02 0.97
H 0.74 1.91 -0.96
H 2.27 1.06 -1.22
H 1.25 1.48 -2.60
H -0.51 -0.09 -1.78
H 0.10 -1.74 -0.03
H 1.58 -0.85 0.30
H 0.18 1.11 1.14
H -0.95 0.00 3.05
H -0.84 -1.60 2.20
H -2.31 0.91 1.14
H -2.19 -0.69 0.29

18
C[C@@H](Cl)CC1CC1 conformer 3, 0.73 kcal/mol
C 0.74 0.97 -1.69
C 1.06 1.32 -0.25
Cl 0.19 2.84 0.18
C 0.71 0.23 0.75
C -0.73 -0.22 0.72
C -1.08 -1.54 1.34
C -1.13 -1.37 -0.15
H -0.33 0.79 -1.82
H 1.28 0.06 -1.98
H 1.04 1.77 -2.36
H 2.11 1.57 -0.15
H 1.36 -0.63 0.54
H 0.97 0.59 1.75
H -1.45 0.57 0.84
H -0.27 -2.13 1.75
H -2.01 -1.62 1.88
H -0.35 -1.85 -0.74
H -2.10 -1.34 -0.63

18
C[C@@H](Cl)CC1CC1 conformer 4, 0.80 kcal/mol
C -2.27 1.24 -0.81
C -1.35 0.52 0.16
Cl -2.03 -1.12 0.48
C 0.07 0.41 -0.35
C 1.05 -0.15 0.64
C 2.37 -0.67 0.14
C 1.34 -1.63 0.66
H -2.29 0.72 -1.76
H -1.90 2.25 -0.97
H -3.28 1.29 -0.42
H -1.36 1.02 1.13
H 0.08 -0.19 -1.26
H 0.38 1.42 -0.64
H 1.07 0.35 1.60
H 2.54 -0.65 -0.92
H 3.25 -0.49 0.75
H 0.81 -2.24 -0.05
H 1.51 -2.09 1.62

**CC(=O)Nc1nccc([Si](C)(C)C)n1**

{"conformer": "1", "shape": "C1-C2-N4-C5 0°; C2-N4-C5-N6 180°; C8-C9-Si10-C11 0°", "relative_energy_kcal_per_mol": 0.00}
{"conformer": "2", "shape": "C1-C2-N4-C5 0°; C2-N4-C5-N6 1°; C8-C9-Si10-C11 122°", "relative_energy_kcal_per_mol": 0.15}
{"conformer": "3", "shape": "C1-C2-N4-C5 0°; C2-N4-C5-N6 180°; C8-C9-Si10-C11 179°", "relative_energy_kcal_per_mol": 0.85}
{"conformer": "4", "shape": "C1-C2-N4-C5 179°; C2-N4-C5-N6 170°; C8-C9-Si10-C11 -1°", "relative_energy_kcal_per_mol": 3.38}
{"conformer": "5", "shape": "C1-C2-N4-C5 -179°; C2-N4-C5-N6 15°; C8-C9-Si10-C11 2°", "relative_energy_kcal_per_mol": 4.26}

**c1cc(SCC2CCCC2)ncn1**

{"conformer": "1", "shape": "C2-C3-S4-C5 177°; C3-S4-C5-C6 -78°; S4-C5-C6-C7 179°", "relative_energy_kcal_per_mol": 0.00}
{"conformer": "2", "shape": "C2-C3-S4-C5 -179°; C3-S4-C5-C6 81°; S4-C5-C6-C7 65°", "relative_energy_kcal_per_mol": 0.01}
{"conformer": "3", "shape": "C2-C3-S4-C5 -177°; C3-S4-C5-C6 80°; S4-C5-C6-C7 -179°", "relative_energy_kcal_per_mol": 0.05}
{"conformer": "4", "shape": "C2-C3-S4-C5 -176°; C3-S4-C5-C6 95°; S4-C5-C6-C7 -58°", "relative_energy_kcal_per_mol": 0.53}
{"conformer": "5", "shape": "C2-C3-S4-C5 179°; C3-S4-C5-C6 180°; S4-C5-C6-C7 -64°", "relative_energy_kcal_per_mol": 0.77}

**N#C[C@@H](CCO)CCc1ccccc1**

{"conformer": "1", "shape": "C2-C3-C4-C5 -60°; C3-C4-C5-O6 -61°; C4-C5-O6-H20 172°; C2-C3-C7-C8 61°; C3-C7-C8-C9 180°", "relative_energy_kcal_per_mol": 0.00}
{"conformer": "2", "shape": "C2-C3-C4-C5 -155°; C3-C4-C5-O6 -67°; C4-C5-O6-H20 -180°; C2-C3-C7-C8 59°; C3-C7-C8-C9 58°", "relative_energy_kcal_per_mol": 1.23}
{"conformer": "3", "shape": "C2-C3-C4-C5 61°; C3-C4-C5-O6 -177°; C4-C5-O6-H20 177°; C2-C3-C7-C8 60°; C3-C7-C8-C9 59°", "relative_energy_kcal_per_mol": 1.24}
{"conformer": "4", "shape": "C2-C3-C4-C5 -53°; C3-C4-C5-O6 83°; C4-C5-O6-H20 -67°; C2-C3-C7-C8 60°; C3-C7-C8-C9 178°", "relative_energy_kcal_per_mol": 1.29}
{"conformer": "5", "shape": "C2-C3-C4-C5 63°; C3-C4-C5-O6 -177°; C4-C5-O6-H20 68°; C2-C3-C7-C8 60°; C3-C7-C8-C9 58°", "relative_energy_kcal_per_mol": 1.35}

**CC(=O)Oc1ccc(C)cc1**

{"conformer": "1", "shape": "C1-C2-O4-C5 180°; C2-O4-C5-C6 -65°", "relative_energy_kcal_per_mol": 0.00}
{"conformer": "2", "shape": "C1-C2-O4-C5 -1°; C2-O4-C5-C6 -91°", "relative_energy_kcal_per_mol": 3.62}